**Deprotonation enthalpies (computed, isolated molecules, 298.15 K, ±3 kJ/mol)**

**Nc1cnc(C(O)c2ccccc2)cc1F**

{"ion_formed": "[NH-]c1cnc(C(O)c2ccccc2)cc1F", "atom": "N", "deprotonation_enthalpy_kj_per_mol": 1471.5}
{"ion_formed": "Nc1cnc(C([O-])c2ccccc2)cc1F", "atom": "O", "deprotonation_enthalpy_kj_per_mol": 1511.6}

**Nc1cnc(CO)nn1**

{"ion_formed": "[NH-]c1cnc(CO)nn1", "atom": "N", "deprotonation_enthalpy_kj_per_mol": 1440.9}
{"ion_formed": "Nc1cnc(C[O-])nn1", "atom": "O", "deprotonation_enthalpy_kj_per_mol": 1560.3}

**Nc1cncc(C(=O)OC2CCCCNC2)c1**

{"ion_formed": "[NH-]c1cncc(C(=O)OC2CCCCNC2)c1", "atom": "N", "deprotonation_enthalpy_kj_per_mol": 1490.0}
{"ion_formed": "Nc1cncc(C(=O)OC2CCCC[N-]C2)c1", "atom": "N", "deprotonation_enthalpy_kj_per_mol": 1597.5}